**Bond strengths (calculated, gas phase, 298.15 K, from a machine-learned potential, ±0.4 kcal/mol)**

**C=CC(OC#N)B(O)O**

bond: radicals formed, bond dissociation enthalpy (kcal/mol)
C-C: vinyl radical ([CH]=C) + N#CO[CH]B(O)O, 94.0
C-O: C=C[CH]B(O)O + N#C[O], 47.7
C-O: C=CC([O])B(O)O + [C]#N, 105.0
C-B: C=C[CH]OC#N + O[B]O, 88.5
B-O: C=CC([B]O)OC#N + hydroxyl radical ([OH]), 151.3
C-H: [CH]=CC(OC#N)B(O)O + hydrogen atom ([H]), 111.9
C-H: C=[C]C(OC#N)B(O)O + hydrogen atom ([H]), 109.4
C-H: C=C[C](OC#N)B(O)O + hydrogen atom ([H]), 79.1
O-H: C=CC(OC#N)B([O])O + hydrogen atom ([H]), 117.7

**C=CNC(O)C=C**

C-N: vinyl radical ([CH]=C) + C=CC([NH])O, 101.1
C-N: C=C[NH] + C=C[CH]O, 58.0
C-O: C=C[CH]NC=C + hydroxyl radical ([OH]), 78.1
C-C: C=CN[CH]O + vinyl radical ([CH]=C), 96.1
C-H: [CH]=CNC(O)C=C + hydrogen atom ([H]), 111.9
C-H: C=[C]NC(O)C=C + hydrogen atom ([H]), 108.2
N-H: C=C[N]C(O)C=C + hydrogen atom ([H]), 88.1
C-H: C=CN[C](O)C=C + hydrogen atom ([H]), 80.6
O-H: C=CNC([O])C=C + hydrogen atom ([H]), 107.0
C-H: C=[C]C(O)NC=C + hydrogen atom ([H]), 110.9
C-H: [CH]=CC(O)NC=C + hydrogen atom ([H]), 111.8

**CC#CC=CCl**

C-C: methyl radical ([CH3]) + [C]#CC=CCl, 123.8
C-C: [C]#CC + [CH]=CCl, 138.7
C-Cl: [CH]=CC#CC + chlorine atom ([Cl]), 97.0
C-H: [CH2]C#CC=CCl + hydrogen atom ([H]), 87.5
C-H: CC#C[C]=CCl + hydrogen atom ([H]), 101.4
C-H: CC#CC=[C]Cl + hydrogen atom ([H]), 110.2

**NC1CC(=O)N(F)C1**

C-N: amino radical ([NH2]) + O=C1C[CH]CN1F, 85.6
F-N: NC1C[N]C(=O)C1 + fluorine atom ([F]), 69.8
N-H: [NH]C1CC(=O)N(F)C1 + hydrogen atom ([H]), 101.5
C-H: N[C]1CC(=O)N(F)C1 + hydrogen atom ([H]), 91.5
C-H: NC1[CH]C(=O)N(F)C1 + hydrogen atom ([H]), 95.3
C-H: NC1[CH]N(F)C(=O)C1 + hydrogen atom ([H]), 95.5

**C=CC=CC[SiH3]**

C-C: vinyl radical ([CH]=C) + [CH]=CC[SiH3], 116.4
C-C: [CH]=CC=C + [CH2][SiH3], 100.1
C-Si: [CH2]C=CC=C + [SiH3], 67.0
C-H: [CH]=CC=CC[SiH3] + hydrogen atom ([H]), 111.8
C-H: C=[C]C=CC[SiH3] + hydrogen atom ([H]), 99.9
C-H: C=C[C]=CC[SiH3] + hydrogen atom ([H]), 102.7
C-H: C=CC=[C]C[SiH3] + hydrogen atom ([H]), 107.9
C-H: C=CC=C[CH][SiH3] + hydrogen atom ([H]), 80.1
Si-H: C=CC=CC[SiH2] + hydrogen atom ([H]), 91.9